Relaxed molecules, calculated positions (Å). Atoms in the order of the SMILES, hydrogens last

atom  x (Å)   y (Å)   z (Å)
N1    2.271   0.504   0.720
C2    1.269   0.214   -0.276
O3    1.490   1.047   -1.409
C4    1.421   -1.259  -0.678
C5    0.357   -1.775  -1.613
F6    0.401   -1.082  -2.833
C7    -0.103  0.464   0.336
C8    -0.433  -0.125  1.559
C9    -1.692  0.060   2.115
C10   -2.639  0.838   1.455
C11   -2.317  1.431   0.243
C12   -1.054  1.244   -0.316
H13   3.184   0.439   0.287
H14   2.160   1.461   1.032
H15   1.107   0.620   -2.181
H16   2.407   -1.391  -1.130
H17   1.385   -1.867  0.228
H18   0.510   -2.827  -1.844
H19   -0.642  -1.629  -1.206
H20   0.310   -0.712  2.080
H21   -1.932  -0.397  3.064
H22   -3.619  0.983   1.889
H23   -3.043  2.043   -0.271
H24   -0.800  1.717   -1.252

SMILES: N[C@@](O)(CCF)c1ccccc1

atom  x (Å)   y (Å)   z (Å)
O1    2.127   4.923   -1.024
N2    2.176   4.091   -0.130
O3    2.829   4.210   0.897
C4    1.398   2.858   -0.302
C5    1.444   1.894   0.694
C6    0.707   0.732   0.522
C7    -0.063  0.536   -0.626
C8    -0.859  -0.744  -0.793
C9    0.054   -1.937  -0.829
C10   -0.099  -3.011  -0.057
C11   -1.194  -3.163  0.953
O12   -0.661  -3.516  2.232
C13   -2.054  -1.941  1.053
C14   -1.902  -0.864  0.283
C15   -0.085  1.527   -1.606
C16   0.646   2.698   -1.452
H17   2.044   2.063   1.574
H18   0.727   -0.034  1.285
H19   -1.370  -0.674  -1.760
H20   0.878   -1.890  -1.532
H21   0.596   -3.838  -0.127
H22   -1.814  -4.022  0.690
H23   -0.110  -2.784  2.524
H24   -2.823  -1.963  1.814
H25   -2.553  -0.008  0.417
H26   -0.678  1.383   -2.498
H27   0.641   3.475   -2.200

SMILES: O=[N+]([O-])c1ccc([C@H]2C=C[C@@H](O)C=C2)cc1